Acidities of CC(=O)OCN(C)C(=O)CCC(=O)O, computed (isolated molecules, 298.15 K, from a machine-learned potential, ±0.03 eV)

ion formed: atom; deprotonation enthalpy (eV)
- CC(=O)OCN(C)C(=O)CCC(=O)[O-]: O; 14.867
- CC(=O)OCN(C)C(=O)[CH-]CC(=O)O: C; 15.036
- [CH2-]C(=O)OCN(C)C(=O)CCC(=O)O: C; 15.420
- CC(=O)OCN(C)C(=O)C[CH-]C(=O)O: C; 15.855